Electron affinities of radicals, calculated (isolated molecules, 298.15 K, machine-learned potential, ±0.02 eV)

radical: anion; electron affinity (eV)
[CH2]S(=O)(=O)COCOCC1CC1: [CH2-]S(=O)(=O)COCOCC1CC1; 2.462
CS(=O)(=O)[CH]OCOCC1CC1: CS(=O)(=O)[CH-]OCOCC1CC1; 1.915
[C]#CC(N)C(=O)NCCN: [C-]#CC(N)C(=O)NCCN; 3.695
C#C[C](N)C(=O)NCCN: C#C[C-](N)C(=O)NCCN; 1.353
C#CC([NH])C(=O)NCCN: C#CC([NH-])C(=O)NCCN; 1.967
C#CC(N)C(=O)[N]CCN: C#CC(N)C(=O)[N-]CCN; 3.130
[O]Cc1ccc2c(C3CC3)c[nH]c2c1: [O-]Cc1ccc2c(C3CC3)c[nH]c2c1; 2.105
OCc1ccc2c(c1)[N]C=C2C1CC1: OCc1ccc2c(C3CC3)c[n-]c2c1; 2.464
O=C([S])COC(F)(F)F: O=C([S-])COC(F)(F)F; 3.411
O=C(S)[CH]OC(F)(F)F: O=C(S)[CH-]OC(F)(F)F; 2.554
CN(C)c1ccc([CH]C#N)o1: CN(C)c1ccc([CH-]C#N)o1; 1.499
[O]C(=O)CC(=O)NCc1ccccc1: O=C([O-])CC(=O)NCc1ccccc1; 4.158
O=C(O)[CH]C(=O)NCc1ccccc1: O=C(O)[CH-]C(=O)NCc1ccccc1; 2.914
O=C(O)CC(=O)[N]Cc1ccccc1: O=C(O)CC(=O)[N-]Cc1ccccc1; 3.866